**Reaction enthalpies from bond strengths (calculated, isolated molecules, 298.15 K, bond dissociation enthalpies in kcal/mol, machine-learned potential, ±0.5 kcal/mol)**

C=CC(=C)C(=C)C + ClCl (chlorine) -> C=C(C)C(=C)Cl + C=CCl (vinyl chloride): ΔH -20.2 kcal/mol
  broken: C-C in C=CC(=C)C(=C)C 103.6, Cl-Cl in ClCl (chlorine) 57.8
  formed: C-Cl in C=C(C)C(=C)Cl 87.0, C-Cl in C=CCl (vinyl chloride) 94.6